**Geometry and vibrations, calculated (gas phase, Å, at the energy minimum)**

C=C(C)CC(=C=O)CO, C7H10O2:

Vibrational wavenumbers, cm⁻¹: 49, 68, 98, 121, 157, 186, 257, 296, 390, 419, 422, 484, 522, 572, 669, 716, 829, 833, 922, 928, 964, 991, 1036, 1050, 1070, 1185, 1199, 1250, 1308, 1324, 1374, 1413, 1416, 1446, 1451, 1476, 1490, 1501, 1503, 1700, 2177, 3010, 3028, 3032, 3079, 3096, 3116, 3132, 3139, 3228, 3800
Zero-point energy: 412.3 kJ/mol
Entropy at 298.15 K (vibrations below 60 cm^-1 counted as 60): 416.3 J/(mol K)
Rotational constants (GHz): 2.169, 1.175, 0.951

19
C=C(C)CC(=C=O)CO C7H10O2
H 0.0071 -0.2076 -2.0725
H 1.0738 -1.9830 1.0587
H -1.5769 1.2285 0.1592
C 0.0074 -1.7376 1.0932
H 2.5303 0.8963 0.0856
C -0.8005 1.8013 -0.3495
C -0.4208 -1.3166 -0.2880
O -0.2380 -0.7616 2.0936
C 0.4163 -0.3257 -1.0670
H 0.2732 0.0197 1.8644
H -0.6715 2.7503 0.1659
H 1.6678 2.4421 0.6228
H -1.1572 2.0013 -1.3616
O -2.5509 -2.1853 -1.2103
C -1.5553 -1.7680 -0.7742
H -0.5297 -2.6291 1.4076
H 1.4271 -0.7261 -1.1721
C 1.6184 1.4763 0.1385
C 0.4795 1.0246 -0.3944

C=C(C)CC(=C=O)c1ccc(OC)cc1, C13H14O2:

Vibrational wavenumbers, cm⁻¹: 24, 37, 57, 75, 94, 109, 142, 178, 198, 247, 270, 298, 337, 384, 406, 409, 423, 429, 492, 511, 520, 567, 641, 651, 681, 725, 756, 816, 819, 833, 840, 910, 920, 939, 970, 988, 1023, 1033, 1049, 1072, 1088, 1135, 1183, 1204, 1213, 1214, 1273, 1284, 1311, 1318, 1328, 1346, 1412, 1414, 1449, 1457, 1477, 1480, 1488, 1498, 1506, 1518, 1557, 1624, 1665, 1705, 2164, 3020, 3025, 3028, 3070, 3087, 3090, 3130, 3138, 3158, 3164, 3202, 3205, 3221, 3228
Zero-point energy: 621.8 kJ/mol
Entropy at 298.15 K (vibrations below 60 cm^-1 counted as 60): 513.9 J/(mol K)
Rotational constants (GHz): 0.938, 0.354, 0.280

29
C=C(C)CC(=C=O)c1ccc(OC)cc1 C13H14O2
H 1.6361 -1.7393 -1.3516
C 2.6732 0.0546 -0.8189
H 4.0109 -0.3942 0.7477
H 3.3316 -1.9843 -0.9059
O -3.3605 -0.6286 2.1231
C 1.8611 1.1158 -1.5237
C -1.7519 -0.2856 -1.0928
C -2.3996 -0.2761 1.2265
O -0.1872 0.5238 -4.2319
C -3.1125 -0.3114 3.4779
H 1.8509 2.0297 -0.9259
H 2.9036 -1.2865 -2.4760
H -3.0070 0.7659 3.6177
C 0.1011 0.5977 -3.1058
C -0.5379 0.3508 -0.7868
C -1.2031 0.3481 1.5521
H 3.3965 1.3485 0.6813
H -3.6019 -1.0808 -0.3478
C -2.6695 -0.5900 -0.1085
C 3.3962 0.3508 0.2618
H 2.3592 1.3646 -2.4644
C 2.6402 -1.3181 -1.4167
C -0.2843 0.6566 0.5464
H -1.9781 -0.5513 -2.1185
C 0.4415 0.6865 -1.8339
H -2.2148 -0.8129 3.8436
H -0.9630 0.5989 2.5737
H -3.9752 -0.6658 4.0316
H 0.6443 1.1324 0.8254

C=C(C)CC(=C=O)c1ccco1, C10H10O2:

Vibrational wavenumbers, cm⁻¹: 36, 49, 72, 93, 113, 172, 199, 213, 359, 380, 405, 420, 487, 508, 563, 602, 671, 680, 734, 754, 799, 830, 871, 898, 907, 915, 932, 990, 1024, 1036, 1059, 1084, 1099, 1184, 1222, 1248, 1303, 1313, 1325, 1391, 1414, 1422, 1450, 1471, 1488, 1499, 1559, 1637, 1707, 2179, 3028, 3030, 3079, 3091, 3132, 3140, 3229, 3262, 3277, 3297
Zero-point energy: 456.6 kJ/mol
Entropy at 298.15 K (vibrations below 60 cm^-1 counted as 60): 450.9 J/(mol K)
Rotational constants (GHz): 1.173, 0.792, 0.534

22
C=C(C)CC(=C=O)c1ccco1 C10H10O2
C 1.4567 -1.7177 2.1615
C -1.4204 1.6998 1.2086
C -0.1636 0.3707 -1.7780
H 1.8282 0.4200 -2.4678
H -2.2816 0.5762 -2.0334
C 0.5551 -1.3324 3.0922
C -0.4162 1.0491 0.6476
C -1.5398 -0.2106 -1.8810
O -2.3032 2.2963 1.6713
C 1.2529 -0.8690 1.0231
H 0.6976 -0.7580 -3.3362
O -0.2032 -0.2980 2.6219
C 0.8406 -0.0105 -2.5683
C 0.2371 -0.0290 1.3611
H 1.0896 1.7345 -0.7058
H 1.7717 -0.8908 0.0823
H 0.3255 -1.6641 4.0870
C 0.0366 1.4492 -0.7410
H -1.6065 -0.9153 -2.7065
H -1.8083 -0.7270 -0.9585
H -0.5267 2.3352 -1.0435
H 2.1779 -2.5085 2.2636